Distorted molecules: calculated positions (Å), displacements from the relaxed shape (Å), forces (eV/Å, ±0.009) and work on the way back, half of force times distance (eV); atoms in the order of the SMILES, hydrogens last

CN(C)CC(=S)OCCC#N

atom x y z dx dy dz Fx Fy Fz work
C1 0.46 -1.87 0.00 0.04 0.04 0.01 -2.08 -3.53 -0.56 0.11
N2 -0.66 -1.77 0.93 0.02 0.00 -0.01 -0.06 0.48 0.69 0.00
C3 -0.21 -1.75 2.33 -0.01 -0.06 0.03 0.58 2.63 -1.20 0.10
C4 -1.63 -0.71 0.60 0.00 0.03 0.01 0.10 -1.40 -0.22 0.02
C5 -1.07 0.66 0.56 -0.03 0.00 -0.02 0.40 1.03 1.30 0.02
S6 -1.01 1.70 1.84 0.00 0.03 -0.01 -0.17 -0.45 -0.38 0.00
O7 -0.48 0.92 -0.60 0.00 0.01 0.01 -0.17 -1.03 -0.66 0.01
C8 0.25 2.08 -0.75 0.00 -0.04 0.02 0.46 2.04 0.00 0.04
C9 0.83 2.10 -2.17 0.02 -0.01 0.01 -1.74 0.86 -0.13 0.02
C10 1.72 1.01 -2.36 -0.02 0.01 0.02 -0.27 0.50 -0.22 0.00
N11 2.44 0.14 -2.54 -0.03 0.03 -0.02 1.18 -1.47 -0.18 0.04
H12 0.93 -2.88 0.23 -0.02 -0.05 0.01 -0.08 1.43 -0.29 0.04
H13 1.15 -1.09 0.01 0.01 -0.01 -0.01 1.18 1.27 0.00 0.00
H14 -0.01 -2.02 -1.01 -0.03 -0.04 0.01 0.78 0.51 0.74 0.02
H15 0.48 -0.88 2.52 0.01 -0.04 0.04 -0.47 -0.38 -0.05 0.00
H16 0.36 -2.58 2.56 0.01 0.03 0.03 0.72 -1.78 0.20 0.02
H17 -1.03 -1.63 2.99 0.01 -0.01 0.00 -0.85 -0.08 0.52 0.00
H18 -2.44 -0.77 1.31 0.01 -0.01 0.00 -0.04 0.11 0.12 0.00
H19 -2.00 -0.99 -0.39 0.03 -0.04 0.02 -0.16 0.25 -0.15 0.01
H20 1.06 2.17 -0.01 0.03 0.00 0.01 -0.36 -0.31 -0.22 0.01
H21 -0.41 2.96 -0.58 0.01 -0.01 0.05 0.37 -0.49 -0.21 0.00
H22 0.00 2.03 -2.93 0.00 0.00 -0.03 0.74 0.03 0.72 0.01
H23 1.35 3.05 -2.36 0.01 0.01 0.00 -0.08 -0.22 0.16 0.00

Sum of the work: 0.48 eV. Energy above the relaxed shape: 0.44 eV

C=C/C=C(/OC(F)(F)F)C(=O)CF

atom x y z dx dy dz Fx Fy Fz work
C1 3.22 0.84 -0.52 -0.08 -0.23 0.08 7.17 3.96 -1.12 0.79
C2 2.02 0.95 -0.06 -0.05 -0.08 -0.01 1.97 1.46 1.51 0.12
C3 1.05 0.28 -0.59 0.02 0.07 0.04 -5.72 -6.37 -3.29 0.35
C4 -0.26 0.08 0.00 -0.03 0.01 0.18 9.04 -8.69 -15.78 1.60
O5 -1.07 -0.61 -1.03 0.05 0.13 -0.12 -0.84 -2.39 3.13 0.36
C6 -1.09 -2.14 -0.61 -0.07 -0.07 0.08 0.29 5.00 -16.74 0.85
F7 0.10 -2.54 -1.06 -0.02 0.04 0.10 0.38 -1.24 -2.17 0.14
F8 -2.14 -2.76 -1.28 -0.12 -0.10 0.03 1.93 1.16 1.48 0.15
F9 -1.01 -2.26 0.49 0.06 0.12 -0.11 -1.63 -2.12 16.76 1.10
C10 -0.62 0.83 0.88 0.25 0.05 -0.07 -18.96 -8.61 -7.20 2.33
O11 -0.28 1.48 1.59 -0.03 -0.01 -0.12 10.76 17.41 18.78 1.38
C12 -2.36 0.60 0.90 0.01 0.01 -0.18 9.33 -1.39 17.66 1.55
F13 -2.76 1.36 2.12 0.09 0.00 0.02 0.12 -0.49 -2.86 0.02
H14 3.59 0.41 -1.49 0.06 -0.08 -0.01 -0.93 0.01 1.27 0.03
H15 4.10 1.71 -0.08 0.02 0.03 0.09 -2.54 -3.11 -1.00 0.12
H16 1.73 1.40 0.78 -0.11 -0.21 -0.05 0.07 2.40 3.15 0.33
H17 1.41 -0.34 -1.49 0.11 0.02 0.03 -1.52 1.00 1.12 0.06
H18 -2.51 -0.40 1.28 0.09 0.05 0.00 0.20 -0.45 -0.02 0.00
H19 -2.77 0.63 0.16 0.09 -0.25 0.01 -9.11 2.43 -14.68 0.79

Sum of the work: 12.07 eV. Energy above the relaxed shape: 11.40 eV

C[S@](=O)C[C@@H](F)c1ccco1

atom x y z dx dy dz Fx Fy Fz work
C1 -2.58 1.18 -2.12 0.10 -0.03 0.00 -3.96 -0.52 0.68 0.19
S2 -2.54 0.98 -0.27 -0.05 -0.05 0.08 1.65 3.36 -1.47 0.18
O3 -2.16 2.41 0.18 0.01 0.04 -0.01 -0.94 -2.42 -0.19 0.05
C4 -0.92 0.18 -0.42 -0.01 0.03 0.02 -1.49 -2.63 -2.04 0.05
C5 -0.36 0.01 0.87 -0.02 0.00 -0.09 1.69 0.32 6.20 0.30
F6 -1.24 -0.87 1.69 -0.05 -0.05 0.01 0.93 1.17 -1.32 0.06
C7 1.05 -0.54 1.05 0.02 0.00 0.09 -3.33 -1.97 -4.00 0.21
C8 2.16 -0.19 1.64 0.00 -0.02 0.02 1.83 1.90 2.20 0.00
C9 3.21 -1.09 1.26 0.03 0.00 0.04 -3.18 -0.54 -1.94 0.09
C10 2.61 -1.91 0.33 0.03 0.03 -0.02 -0.33 0.68 1.13 0.01
O11 1.28 -1.66 0.14 0.00 -0.04 -0.03 1.14 1.90 1.94 0.07
H12 -1.82 1.77 -2.52 0.02 -0.01 -0.01 1.57 0.86 -0.14 -0.01
H13 -2.71 0.24 -2.63 0.03 0.01 -0.05 0.43 -0.52 0.00 0.00
H14 -3.57 1.69 -2.35 0.04 -0.07 -0.06 1.11 -0.25 0.50 -0.02
H15 -1.05 -0.83 -0.94 0.01 0.00 -0.05 -0.01 1.07 0.76 0.02
H16 -0.30 0.74 -1.05 -0.05 -0.02 0.00 0.61 1.08 -0.64 0.03
H17 -0.34 1.02 1.47 0.00 0.04 0.01 -0.32 -1.58 -1.15 0.04
H18 2.22 0.70 2.31 -0.03 0.05 0.00 0.06 -0.95 -0.51 0.02
H19 4.19 -1.16 1.57 -0.01 -0.04 0.04 1.97 0.07 0.69 0.00
H20 2.98 -2.74 -0.18 0.05 0.05 0.03 0.54 -1.01 -0.71 0.02

Sum of the work: 1.30 eV. Energy above the relaxed shape: 1.29 eV

O=C(/C=C(\O)F)CCF

atom x y z dx dy dz Fx Fy Fz work
O1 -0.50 1.32 0.14 0.02 -0.03 -0.11 0.23 1.42 0.96 0.07
C2 -0.27 0.14 0.20 0.04 0.02 0.06 0.00 -1.83 -2.22 0.08
C3 -0.89 -0.72 -0.96 0.12 -0.04 -0.16 -1.36 3.56 2.31 0.34
C4 -1.97 -0.05 -1.55 -0.06 0.00 0.06 -0.10 -1.04 -1.97 0.06
O5 -2.26 1.38 -1.66 -0.07 0.17 -0.09 -3.29 -6.88 -3.43 0.32
F6 -2.76 -0.93 -2.29 -0.16 -0.23 0.22 0.79 2.65 0.99 0.26
C7 0.64 -0.47 1.25 -0.05 0.05 0.19 10.88 1.04 -19.68 2.12
C8 2.12 0.34 1.11 0.12 0.10 0.05 -7.32 0.24 -4.11 0.53
F9 2.48 0.17 -0.29 -0.10 0.04 -0.09 -0.39 0.76 2.87 0.09
H10 -0.85 -1.79 -0.94 -0.01 -0.05 -0.03 -0.11 -0.31 -0.30 -0.01
H11 -1.64 1.54 -1.05 -0.06 -0.03 -0.22 4.18 2.80 4.17 0.63
H12 0.79 -1.57 0.78 -0.07 -0.01 -0.02 0.22 2.22 1.17 0.03
H13 0.22 -0.63 1.95 -0.06 -0.15 -0.13 -8.92 -2.57 16.91 0.64
H14 2.71 -0.12 1.72 0.01 0.06 -0.07 4.36 -2.66 3.17 0.17
H15 1.81 1.32 1.45 -0.03 0.03 0.19 0.83 0.59 -0.85 0.08

Sum of the work: 5.40 eV. Energy above the relaxed shape: 5.14 eV

C=C/C=C(\N)C(=O)Cl

atom x y z dx dy dz Fx Fy Fz work
C1 -1.76 -1.36 1.39 0.03 0.11 -0.02 -2.50 -5.64 1.56 0.36
C2 -0.84 -1.14 0.52 0.00 0.00 0.00 2.08 1.42 -1.84 0.00
C3 -0.41 0.22 0.29 0.00 0.00 0.00 0.43 0.25 -0.38 0.00
C4 0.61 0.56 -0.53 0.00 0.00 0.00 -0.06 0.12 0.07 0.00
N5 1.37 -0.34 -1.28 0.00 0.00 0.00 0.02 -0.05 -0.04 0.00
C6 1.02 1.96 -0.76 0.00 0.00 0.00 0.00 -0.05 0.02 0.00
O7 1.96 2.27 -1.43 0.00 0.00 0.00 0.02 0.02 -0.02 0.00
Cl8 0.03 3.21 0.00 0.00 0.00 0.00 -0.01 0.02 0.00 0.00
H9 -2.27 -0.71 2.01 0.00 0.00 0.00 -0.53 1.52 0.77 0.00
H10 -2.10 -2.49 1.55 0.00 0.00 0.00 0.69 2.47 -0.28 0.00
H11 -0.39 -1.93 -0.07 0.00 0.00 0.00 -0.15 -0.05 0.14 0.00
H12 -0.93 1.01 0.81 0.00 0.00 0.00 0.00 -0.02 0.00 0.00
H13 1.52 -1.23 -0.85 0.00 0.00 0.00 0.02 0.01 -0.01 0.00
H14 2.22 0.07 -1.65 0.00 0.00 0.00 -0.01 -0.01 0.01 0.00

Sum of the work: 0.36 eV. Energy above the relaxed shape: 0.36 eV

COCNC(=S)NO

atom x y z dx dy dz Fx Fy Fz work
C1 0.93 -0.42 2.09 0.01 -0.02 -0.02 -0.43 1.66 1.02 0.03
O2 1.84 -0.15 1.06 0.02 -0.04 0.01 0.33 0.50 -0.31 0.01
C3 1.38 -0.59 -0.18 0.01 0.00 0.01 0.44 0.16 -0.16 0.00
N4 0.26 0.17 -0.69 -0.01 -0.01 0.02 -0.76 -0.61 0.19 -0.01
C5 -1.03 -0.26 -0.75 -0.03 -0.02 0.01 0.96 2.32 -0.68 0.04
S6 -1.60 -1.69 -0.31 -0.01 0.04 0.01 -0.63 -1.84 0.54 0.03
N7 -1.94 0.71 -1.19 -0.03 -0.01 -0.01 0.51 -0.27 0.87 0.01
O8 -1.39 1.77 -1.90 -0.03 -0.01 0.04 0.39 0.42 -0.67 0.02
H9 1.35 0.00 3.05 -0.03 0.02 0.04 -0.22 -0.63 -0.95 0.02
H10 -0.04 0.09 1.93 0.00 0.01 -0.02 0.42 -0.22 -0.03 0.00
H11 0.74 -1.46 2.15 -0.02 0.02 -0.04 -0.11 -1.00 0.30 0.01
H12 1.07 -1.62 -0.09 0.02 0.01 0.04 -0.20 -0.41 -0.28 0.01
H13 2.23 -0.49 -0.88 0.02 0.00 -0.01 -0.45 -0.05 0.34 0.01
H14 0.43 1.09 -1.06 -0.02 -0.01 0.02 0.06 0.42 -0.20 0.00
H15 -2.71 0.30 -1.69 -0.03 0.00 0.00 -0.15 -0.11 -0.19 0.00
H16 -1.64 2.59 -1.46 0.00 0.03 0.00 -0.16 -0.34 0.22 0.01

Sum of the work: 0.19 eV. Energy above the relaxed shape: 0.18 eV